# Reaction thermochemistry (computed, gas phase, 298.15 K, ±0.4 to 0.9 kcal/mol)

reaction: type | reaction enthalpy (kcal/mol) | ΔG (kcal/mol)
N#Cc1ccc(C2C=C(CCl)C2)cc1[N+](=O)[O-] + water, O = N#Cc1ccc(C2C=C(CCl)C2)cc1 + nitric acid, O[N+](=O)[O-]: reverse of the nitration of the aromatic ring with nitric acid | 23.8 | 22.1
N#Cc1ccc(C2C=C(CCl)C2)cc1Cl + hydrogen chloride, Cl = N#Cc1ccc(C2C=C(CCl)C2)cc1 + chlorine, ClCl: reverse of the chlorination of the aromatic ring | 27.4 | 26.7
NC(=O)c1ccc(C2C=C(CCl)C2)cc1 = N#Cc1ccc(C2C=C(CCl)C2)cc1 + water, O: reverse of the addition of water to the C≡N bond | 17.3 | 5.8
N#Cc1ccc(C2(Cl)C=C(CCl)C2)cc1 + hydrogen chloride, Cl = N#Cc1ccc(C2C=C(CCl)C2)cc1 + chlorine, ClCl: reverse of the chlorination of a saturated carbon | 29.3 | 28.6
OC[SiH3] + dimethyl sulfoxide, CS(C)=O = OOC[SiH3] + dimethyl sulfide, CSC: reverse of the oxidation of dimethyl sulfide by the hydroperoxide | 43.7 | 42.9
OOC([SiH3])Cl + hydrogen chloride, Cl = OOC[SiH3] + chlorine, ClCl: reverse of the chlorination of a saturated carbon | 32.4 | 31.4
OC[SiH3] + water, O = OOC[SiH3] + hydrogen, [H][H]: reverse of the reduction of the hydroperoxide with hydrogen | 74.2 | 76.0
CC(=O)NCCCl = C=CNC(C)=O + hydrogen chloride, Cl: reverse of the addition of hydrogen chloride to the C=C bond | 12.4 | 2.0
CC(=O)NC(Br)CBr = C=CNC(C)=O + bromine, BrBr: reverse of the addition of bromine to the C=C bond | 25.8 | 14.9
C=CNC(=O)CCl + hydrogen chloride, Cl = C=CNC(C)=O + chlorine, ClCl: reverse of the chlorination of a saturated carbon | 26.7 | 25.8
CC(=O)NCCO = C=CNC(C)=O + water, O: reverse of the addition of water to the C=C bond | 7.2 | -4.3
CC1CCC([N+](=O)[O-])C1=O + carbon dioxide, O=C=O = O=C(O)CC1CCC([N+](=O)[O-])C1=O: reverse of the loss of carbon dioxide | 5.3 | 16.6
N#CC1(O)C(CC(=O)O)CCC1[N+](=O)[O-] = O=C(O)CC1CCC([N+](=O)[O-])C1=O + hydrogen cyanide, C#N: reverse of the addition of hydrogen cyanide to the carbonyl group | 11.0 | 0.0
O=C(O)CC1CCC([N+](=O)[O-])C1=NO + water, O = O=C(O)CC1CCC([N+](=O)[O-])C1=O + hydroxylamine, NO: reverse of the oxime formation | 10.4 | 8.7
CN=C1C(CC(=O)O)CCC1[N+](=O)[O-] + water, O = O=C(O)CC1CCC([N+](=O)[O-])C1=O + methylamine, CN: reverse of the imine formation with methylamine | 2.9 | 1.3
hydrogen cyanide, C#N + CC(C)(N)C1CO1 = CC(N)(C#N)C1CO1 + methane, C: reverse of the exchange of groups with methane | -6.3 | -6.2
CC(N)(C(N)=O)C1CO1 = CC(N)(C#N)C1CO1 + water, O: reverse of the addition of water to the C≡N bond | 21.7 | 10.1
CC(N)(C#N)C(O)CO = CC(N)(C#N)C1CO1 + water, O: reverse of the opening of the epoxide with water | 24.2 | 12.6
CC(N)(C#N)C1OC1Cl + hydrogen chloride, Cl = CC(N)(C#N)C1CO1 + chlorine, ClCl: reverse of the chlorination of a saturated carbon | 29.7 | 29.3
CC(O)(O)CCC(N)(C#N)C(F)(F)F = CC(=O)CCC(N)(C#N)C(F)(F)F + water, O: reverse of the hydration of the carbonyl group | 4.1 | -7.3
hydrogen cyanide, C#N + CC(=O)CCC(C)(N)C(F)(F)F = CC(=O)CCC(N)(C#N)C(F)(F)F + methane, C: reverse of the exchange of groups with methane | -1.3 | -0.9
N#CC(N)(CCC(=O)CCl)C(F)(F)F + hydrogen chloride, Cl = CC(=O)CCC(N)(C#N)C(F)(F)F + chlorine, ClCl: reverse of the chlorination of a saturated carbon | 25.2 | 24.6
COC(C)(O)CCC(N)(C#N)C(F)(F)F = CC(=O)CCC(N)(C#N)C(F)(F)F + methanol, CO: reverse of the addition of methanol to the carbonyl group | 7.5 | -6.4